## Bond strengths, computed (gas phase, 298.15 K, machine-learned potential, ±2 kJ/mol)

### CC(C)c1ncc([N+](=O)[O-])cn1

bond: radicals formed | bond dissociation enthalpy (kJ/mol)
- C-C: [CH3] + C[CH]c1ncc([N+](=O)[O-])cn1 | 322
- C-C: C[CH]C + O=[N+]([O-])c1cn[c]nc1 | 429
- C-H: [CH2]C(C)c1ncc([N+](=O)[O-])cn1 + [H] | 429
- C-H: C[C](C)c1ncc([N+](=O)[O-])cn1 + [H] | 353
- C-H: CC(C)c1n[c]c([N+](=O)[O-])cn1 + [H] | 453
- C-N: CC(C)c1nc[c]cn1 + O=[N+][O-] | 300

### NC(=O)C(Br)CCC=O

- C-N: [NH2] + O=[C]C(Br)CCC=O | 425
- C-C: N[C]=O + O=CCC[CH]Br | 356
- C-Br: NC(=O)[CH]CCC=O + [Br] | 267
- C-C: NC(=O)[CH]Br + [CH2]CC=O | 354
- C-C: [CH2]C(Br)C(N)=O + [CH2]C=O | 344
- C-C: [CH2]CC(Br)C(N)=O + [CH]=O | 354
- N-H: [NH]C(=O)C(Br)CCC=O + [H] | 478
- C-H: NC(=O)[C](Br)CCC=O + [H] | 384
- C-H: NC(=O)C(Br)[CH]CC=O + [H] | 410
- C-H: NC(=O)C(Br)C[CH]C=O + [H] | 382
- C-H: NC(=O)C(Br)CC[C]=O + [H] | 377

### CC1CCN(C(F)(F)F)CC1

- C-C: [CH3] + FC(F)(F)N1CC[CH]CC1 | 376
- C-N: CC1CC[N]CC1 + F[C](F)F | 409
- C-F: CC1CCN([C](F)F)CC1 + [F] | 524
- C-H: [CH2]C1CCN(C(F)(F)F)CC1 + [H] | 427
- C-H: C[C]1CCN(C(F)(F)F)CC1 + [H] | 408
- C-H: CC1[CH]CN(C(F)(F)F)CC1 + [H] | 422
- C-H: CC1C[CH]N(C(F)(F)F)CC1 + [H] | 398